**Electron affinities of radicals, calculated (gas phase, 298.15 K, from a machine-learned potential, ±1.8 kJ/mol)**

radical: anion; electron affinity (kJ/mol)
- C=CC=CC(=C)[O]: C=CC=CC(=C)[O-]; 203